**Electron affinities of radicals (computed, isolated molecules, 298.15 K, from a machine-learned potential, ±0.5 kcal/mol)**

radical: anion | electron affinity (kcal/mol)
- NCc1ccc([O])[nH]1: NCc1ccc([O-])[nH]1 | 33.1
- NCC1=CC=C(O)[N]1: NCc1ccc(O)[n-]1 | 44.0
- COC(=O)[CH]C(C)(C)[N+](=O)[O-]: COC(=O)[CH-]C(C)(C)[N+](=O)[O-] | 52.1
- [NH]C(=O)c1cscc1C(N)=O: [NH-]C(=O)c1cscc1C(N)=O | 88.2